## Enthalpies of homolysis (computed, isolated molecules, 298.15 K, ±0.6 kcal/mol)

### Cc1cc(C(=O)O)no1

bond,radicals formed,enthalpy of homolysis (kcal/mol)
C-H,Cc1[c]c(C(=O)O)no1 + [H] (hydrogen atom),123.3
C-C,[CH3] (methyl radical) + O=C(O)c1c[c]on1,114.4
O-H,Cc1cc(C([O])=O)no1 + [H] (hydrogen atom),111.6
C-O,Cc1cc([C]=O)no1 + [OH] (hydroxyl radical),109.9
C-C,Cc1c[c]no1 + O=[C]O,107.3
C-H,[CH2]c1cc(C(=O)O)no1 + [H] (hydrogen atom),90.8

### COc1cc(C(F)(F)F)n[nH]1

bond,radicals formed,enthalpy of homolysis (kcal/mol)
C-H,COc1[c]c(C(F)(F)F)n[nH]1 + [H] (hydrogen atom),122.2
C-F,COc1cc([C](F)F)n[nH]1 + [F] (fluorine atom),121.0
C-C,COc1c[c]n[nH]1 + F[C](F)F,113.3
C-O,C[O] (methoxy radical) + FC(F)(F)c1c[c][nH]n1,108.3
C-H,[CH2]Oc1cc(C(F)(F)F)n[nH]1 + [H] (hydrogen atom),99.6
N-H,COC1=CC(C(F)(F)F)=N[N]1 + [H] (hydrogen atom),96.8
C-O,[CH3] (methyl radical) + [O]c1cc(C(F)(F)F)n[nH]1,57.5

### COc1c[nH]c2cc(C(C)C)ccc12

bond,radicals formed,enthalpy of homolysis (kcal/mol)
C-H,COc1[c][nH]c2cc(C(C)C)ccc12 + [H] (hydrogen atom),113.9
C-H,COc1c[nH]c2cc(C(C)C)c[c]c12 + [H] (hydrogen atom),113.6
C-H,COc1c[nH]c2[c]c(C(C)C)ccc12 + [H] (hydrogen atom),113.2
C-H,COc1c[nH]c2cc(C(C)C)[c]cc12 + [H] (hydrogen atom),112.5
C-O,C[O] (methoxy radical) + CC(C)c1ccc2[c]c[nH]c2c1,104.6
C-H,[CH2]C(C)c1ccc2c(OC)c[nH]c2c1 + [H] (hydrogen atom),101.5
C-C,COc1c[nH]c2c[c]ccc12 + C[CH]C (isopropyl radical),100.7
C-H,[CH2]Oc1c[nH]c2cc(C(C)C)ccc12 + [H] (hydrogen atom),97.5
C-H,COc1c[nH]c2cc([C](C)C)ccc12 + [H] (hydrogen atom),86.3
N-H,COC1=C[N]c2cc(C(C)C)ccc21 + [H] (hydrogen atom),83.6
C-C,C[CH]c1ccc2c(OC)c[nH]c2c1 + [CH3] (methyl radical),75.6
C-O,[CH3] (methyl radical) + CC(C)c1ccc2c([O])c[nH]c2c1,53.5

### Cc1nnc(S(=O)(=O)Nc2ccc3ccccc3c2)[nH]1

bond,radicals formed,enthalpy of homolysis (kcal/mol)
C-H,Cc1nnc(S(=O)(=O)Nc2[c]c3ccccc3cc2)[nH]1 + [H] (hydrogen atom),115.1
C-H,Cc1nnc(S(=O)(=O)Nc2[c]cc3ccccc3c2)[nH]1 + [H] (hydrogen atom),114.8
C-C,[CH3] (methyl radical) + O=S(=O)(Nc1ccc2ccccc2c1)c1nn[c][nH]1,114.1
C-H,Cc1nnc(S(=O)(=O)Nc2ccc3ccc[c]c3c2)[nH]1 + [H] (hydrogen atom),113.6
C-H,Cc1nnc(S(=O)(=O)Nc2c[c]c3ccccc3c2)[nH]1 + [H] (hydrogen atom),113.5
C-H,Cc1nnc(S(=O)(=O)Nc2ccc3[c]cccc3c2)[nH]1 + [H] (hydrogen atom),113.3
C-H,Cc1nnc(S(=O)(=O)Nc2ccc3cc[c]cc3c2)[nH]1 + [H] (hydrogen atom),113.0
C-H,Cc1nnc(S(=O)(=O)Nc2ccc3c[c]ccc3c2)[nH]1 + [H] (hydrogen atom),113.0
C-N,Cc1nnc(S([NH])(=O)=O)[nH]1 + [c]1ccc2ccccc2c1,107.8
N-H,CC1=NN=C(S(=O)(=O)Nc2ccc3ccccc3c2)[N]1 + [H] (hydrogen atom),104.5
C-H,[CH2]c1nnc(S(=O)(=O)Nc2ccc3ccccc3c2)[nH]1 + [H] (hydrogen atom),92.9
N-H,Cc1nnc(S(=O)(=O)[N]c2ccc3ccccc3c2)[nH]1 + [H] (hydrogen atom),90.7
C-S,Cc1nn[c][nH]1 + O=[S](=O)Nc1ccc2ccccc2c1,88.1
N-S,Cc1nnc([S](=O)=O)[nH]1 + [NH]c1ccc2ccccc2c1,64.9

### NCCOC(=O)c1cccc(Cl)c1

bond,radicals formed,enthalpy of homolysis (kcal/mol)
C-H,NCCOC(=O)c1[c]c(Cl)ccc1 + [H] (hydrogen atom),115.1
C-H,NCCOC(=O)c1cc[c]c(Cl)c1 + [H] (hydrogen atom),114.6
C-H,NCCOC(=O)c1[c]ccc(Cl)c1 + [H] (hydrogen atom),114.3
C-H,NCCOC(=O)c1c[c]cc(Cl)c1 + [H] (hydrogen atom),113.2
C-C,NCCO[C]=O + Clc1c[c]ccc1,107.1
N-H,[NH]CCOC(=O)c1cccc(Cl)c1 + [H] (hydrogen atom),101.0
C-O,NCC[O] + O=[C]c1cccc(Cl)c1,100.8
C-H,NC[CH]OC(=O)c1cccc(Cl)c1 + [H] (hydrogen atom),98.2
C-Cl,NCCOC(=O)c1c[c]ccc1 + [Cl] (chlorine atom),96.7
C-O,[CH2]CN + [O]C(=O)c1cccc(Cl)c1,91.1
C-H,N[CH]COC(=O)c1cccc(Cl)c1 + [H] (hydrogen atom),89.5
C-N,[NH2] (amino radical) + [CH2]COC(=O)c1cccc(Cl)c1,87.0
C-C,[CH2]N + [CH2]OC(=O)c1cccc(Cl)c1,82.9

### CNc1cc[nH]c1SC1CCNCC1S(N)(=O)=O

bond,radicals formed,enthalpy of homolysis (kcal/mol)
C-H,CNc1[c]c[nH]c1SC1CCNCC1S(N)(=O)=O + [H] (hydrogen atom),119.2
C-H,CNc1c[c][nH]c1SC1CCNCC1S(N)(=O)=O + [H] (hydrogen atom),118.9
C-N,C[NH] + NS(=O)(=O)C1CNCCC1Sc1[c]cc[nH]1,104.5
N-H,CNc1cc[nH]c1SC1CCNCC1S([NH])(=O)=O + [H] (hydrogen atom),99.0
C-H,CNc1cc[nH]c1SC1[CH]CNCC1S(N)(=O)=O + [H] (hydrogen atom),98.5
N-H,CNc1cc[nH]c1SC1CC[N]CC1S(N)(=O)=O + [H] (hydrogen atom),95.6
C-H,CNc1cc[nH]c1S[C]1CCNCC1S(N)(=O)=O + [H] (hydrogen atom),94.8
C-H,CNc1cc[nH]c1SC1CCNC[C]1S(N)(=O)=O + [H] (hydrogen atom),94.8
C-S,CNc1[c][nH]cc1 + NS(=O)(=O)C1CNCCC1[S],93.8
C-H,CNc1cc[nH]c1SC1C[CH]NCC1S(N)(=O)=O + [H] (hydrogen atom),91.8
C-H,CNc1cc[nH]c1SC1CCN[CH]C1S(N)(=O)=O + [H] (hydrogen atom),91.7
C-H,[CH2]Nc1cc[nH]c1SC1CCNCC1S(N)(=O)=O + [H] (hydrogen atom),89.8
N-H,C[N]c1cc[nH]c1SC1CCNCC1S(N)(=O)=O + [H] (hydrogen atom),85.3
N-H,CNC1=C(SC2CCNCC2S(N)(=O)=O)[N]C=C1 + [H] (hydrogen atom),80.4
C-S,CNc1cc[nH]c1SC1[CH]CNCC1 + N[S](=O)=O,75.9
N-S,CNc1cc[nH]c1SC1CCNCC1[S](=O)=O + [NH2] (amino radical),75.9
C-N,[CH3] (methyl radical) + [NH]c1cc[nH]c1SC1CCNCC1S(N)(=O)=O,68.2
C-S,CNc1cc[nH]c1[S] + NS(=O)(=O)C1[CH]CCNC1,50.7